Geometry of N[C@H]1[C@@H](N)C[C@@H]1[C@](O)(NC(=O)Nc1ccccn1)c1ccccc1, C17H21N5O2, computed (isolated molecules, Å, at the energy minimum)

45
N[C@H]1[C@@H](N)C[C@@H]1[C@](O)(NC(=O)Nc1ccccn1)c1ccccc1 C17H21N5O2
H 0.4590 -1.6629 -3.2342
N -2.7978 -1.9305 -2.6422
H -2.5998 2.8872 0.4337
C 4.6563 -2.6165 -0.0608
C -2.0060 0.5806 3.4677
C 3.3286 -2.3456 -0.3300
H 0.9947 -0.3269 -0.2208
H 2.6976 -3.0704 -0.8270
H -1.8297 -0.0662 4.3159
N 0.0384 -1.5596 -2.3205
H -3.8069 -1.9527 -2.5767
C -2.4389 2.2402 1.2835
C 5.4063 -1.6272 0.5779
H -3.9459 3.1748 2.4876
H -2.5484 -2.4677 -3.4627
H -0.4941 -0.3483 2.2615
C -2.9795 1.5718 3.5371
C -1.4108 -0.0647 -0.8876
H -0.1354 2.8109 -0.3818
C 1.5454 1.4061 0.6924
O 1.2807 2.5641 1.0029
C 3.4508 -0.2553 0.5887
C -3.1929 2.4002 2.4419
H 6.4487 -1.7915 0.8112
C -1.2540 0.4202 2.3101
N 2.7280 -1.1922 -0.0122
H -0.3865 0.4397 -2.7256
O -0.6793 2.1853 -0.8832
N 2.8446 0.9489 0.9037
H 3.4237 1.6685 1.3008
H -1.4912 -0.9612 -0.2716
C -0.7028 1.0195 -0.0926
N 0.6514 0.5492 0.1663
C 4.8071 -0.4310 0.9097
H -2.5505 -0.1106 -3.7504
H -3.5642 1.6982 4.4373
C -1.4603 1.2523 1.2109
C -2.3372 -0.5531 -2.7741
H 5.3581 0.3566 1.4039
C -2.7623 0.2751 -1.5460
H -0.4827 -2.4050 -2.1187
H -3.6625 -0.0499 -1.0283
H 5.0918 -3.5638 -0.3385
H -2.8283 1.3345 -1.7814
C -0.8632 -0.4311 -2.2777

Rotational constants (GHz): 0.316, 0.177, 0.133